Bond dissociation enthalpy by substituent, computed (isolated molecules, 298.15 K, machine-learned potential, ±0.5 kcal/mol):

substituent: molecule, product, bond dissociation enthalpy (kcal/mol)
- mercapto: Sc1ccc(-c2ccco2)o1, Sc1c[c]c(-c2ccco2)o1 + [H], 120.0
- H: c1coc(-c2ccco2)c1, [c]1ccoc1-c1ccco1 + [H], 120.8
- allyl: C=CCc1ccc(-c2ccco2)o1, C=CCc1c[c]c(-c2ccco2)o1 + [H], 120.6
- 4-cyanophenyl: N#Cc1ccc(-c2ccc(-c3ccco3)o2)cc1, N#Cc1ccc(-c2c[c]c(-c3ccco3)o2)cc1 + [H], 121.1
- methoxymethyl: COCc1ccc(-c2ccco2)o1, COCc1c[c]c(-c2ccco2)o1 + [H], 120.7